# Effects of one substituent (calculated, gas phase, 298.15 K, ±0.02 eV)

## Bond dissociation enthalpy

substituent: molecule; product; bond dissociation enthalpy (eV)
- isopropyl: CC(C)CCC1CC1; CC(C)[CH]CC1CC1 + [H]; 4.311
- 2-hydroxyethyl: OCCCCC1CC1; OCC[CH]CC1CC1 + [H]; 4.269
- phosphonooxy: O=P(O)(O)OCCC1CC1; O=P(O)(O)O[CH]CC1CC1 + [H]; 4.297
- nitrooxy: O=[N+]([O-])OCCC1CC1; O=[N+]([O-])O[CH]CC1CC1 + [H]; 4.288
- azidocarbonyl: [N-]=[N+]=NC(=O)CCC1CC1; [N-]=[N+]=NC(=O)[CH]CC1CC1 + [H]; 4.022

## Hydrolysis of the C(=O)-O bond with O

substituent: molecule; product; reaction enthalpy (eV)
- trifluoromethyl: O=C(O)c1cccc(C(=O)OCC(F)(F)F)c1; O=C(O)c1cccc(C(=O)O)c1 + OCC(F)(F)F; 0.076
- methyl: CCOC(=O)c1cccc(C(=O)O)c1; CCO + O=C(O)c1cccc(C(=O)O)c1; 0.223
- hydroxy: O=C(O)c1cccc(C(=O)OCO)c1; O=C(O)c1cccc(C(=O)O)c1 + OCO; 0.155
- cyano: N#CCOC(=O)c1cccc(C(=O)O)c1; N#CCO + O=C(O)c1cccc(C(=O)O)c1; 0.096
- hydroxymethyl: O=C(O)c1cccc(C(=O)OCCO)c1; O=C(O)c1cccc(C(=O)O)c1 + OCCO; 0.162

## Proton affinity

substituent: molecule; product; proton affinity (eV)
- cyclopropyl: CC(=O)Oc1ncccc1C1CC1; CC(=O)Oc1[nH+]cccc1C1CC1; 9.861
- methoxy: COc1cccnc1OC(C)=O; COc1ccc[nH+]c1OC(C)=O; 9.829
- formyl: CC(=O)Oc1ncccc1C=O; CC(=O)Oc1[nH+]cccc1C=O; 9.469
- fluoro: CC(=O)Oc1ncccc1F; CC(=O)Oc1[nH+]cccc1F; 9.476
- methylthio: CSc1cccnc1OC(C)=O; CSc1ccc[nH+]c1OC(C)=O; 9.842